Isomers of C15H20O, computed (isolated molecules, 298.15 K, machine-learned potential, ±3 kJ/mol)

| isomer | ΔH relative to the lowest isomer listed (kJ/mol) |
| --- | --- |
| Cc1ccc([C@@H]2CCC=C[C@H]2CCO)cc1 | 0.0 |
| CC(C)[C@@H]1C=CCC[C@H]1Oc1ccccc1 | 19.7 |
| COC[C@@H]1CCC=C[C@H]1c1ccc(C)cc1 | 35.7 |
| COc1ccc([C@@H]2C=C(C(C)(C)C)C2)cc1 | 120.8 |